**Computed conformers (gas phase, atoms numbered as in the SMILES, hydrogens last, from a machine-learned potential, ±0.4 kJ/mol)**

C=CC#C[C@]1(C=C)C[C@](O)(C#N)[C@@H](C)[C@@H](Cl)[C@@H]1Sc1nnsn1:

conformer,shape,ΔE (kJ/mol)
1,C4-C5-C6-C7 -7°; C8-C9-O10-H32 -171°; C15-C17-S18-C19 102°; C17-S18-C19-N20 -174°; C4 on C5 axial; C6 on C5 equatorial; O10 on C9 equatorial; C11 on C9 axial; C14 on C13 axial; Cl16 on C15 equatorial; S18 on C17 equatorial,0.00
2,C4-C5-C6-C7 -9°; C8-C9-O10-H32 -171°; C15-C17-S18-C19 97°; C17-S18-C19-N20 22°; C4 on C5 axial; C6 on C5 equatorial; O10 on C9 equatorial; C11 on C9 axial; C14 on C13 axial; Cl16 on C15 equatorial; S18 on C17 equatorial,0.10
3,C4-C5-C6-C7 -9°; C8-C9-O10-H32 58°; C15-C17-S18-C19 97°; C17-S18-C19-N20 19°; C4 on C5 axial; C6 on C5 equatorial; O10 on C9 equatorial; C11 on C9 axial; C14 on C13 axial; Cl16 on C15 equatorial; S18 on C17 equatorial,7.37
4,C4-C5-C6-C7 -98°; C8-C9-O10-H32 65°; C15-C17-S18-C19 144°; C17-S18-C19-N20 164°; C4 on C5 equatorial; C6 on C5 axial; O10 on C9 axial; C11 on C9 equatorial; C14 on C13 equatorial; Cl16 on C15 axial; S18 on C17 axial,14.05
5,C4-C5-C6-C7 -125°; C8-C9-O10-H32 70°; C15-C17-S18-C19 -59°; C17-S18-C19-N20 -138°,14.29

C=CC#C[C@]1(C=C)C[C@@](O)(C#N)[C@@H](C)[C@H](Cl)[C@H]1Sc1nnsn1:

conformer,shape,ΔE (kJ/mol)
1,C4-C5-C6-C7 0°; C8-C9-O10-H32 171°; C15-C17-S18-C19 57°; C17-S18-C19-N20 -27°; C4 on C5 equatorial; C6 on C5 axial; O10 on C9 equatorial; C11 on C9 axial; C14 on C13 equatorial; Cl16 on C15 equatorial; S18 on C17 equatorial,0.00
2,C4-C5-C6-C7 1°; C8-C9-O10-H32 172°; C15-C17-S18-C19 55°; C17-S18-C19-N20 -23°; C4 on C5 equatorial; C6 on C5 axial; O10 on C9 equatorial; C11 on C9 axial; C14 on C13 equatorial; Cl16 on C15 equatorial; S18 on C17 equatorial,0.25
3,C4-C5-C6-C7 0°; C8-C9-O10-H32 171°; C15-C17-S18-C19 56°; C17-S18-C19-N20 -25°; C4 on C5 equatorial; C6 on C5 axial; O10 on C9 equatorial; C11 on C9 axial; C14 on C13 equatorial; Cl16 on C15 equatorial; S18 on C17 equatorial,0.70
4,C4-C5-C6-C7 9°; C8-C9-O10-H32 63°; C15-C17-S18-C19 -156°; C17-S18-C19-N20 26°,12.52
5,C4-C5-C6-C7 -101°; C8-C9-O10-H32 169°; C15-C17-S18-C19 35°; C17-S18-C19-N20 19°; C4 on C5 equatorial; C6 on C5 axial; O10 on C9 equatorial; C11 on C9 axial; C14 on C13 equatorial; Cl16 on C15 equatorial; S18 on C17 equatorial,14.25